# Tautomers (calculated, gas phase, 298.15 K, ±0.6 kcal/mol)

tautomer A,tautomer B,ΔH (A to B) (kcal/mol),ΔG (A to B) (kcal/mol),B at equilibrium (%)
CC(=O)OC(=O)C(O)OCC(=O)O,CC(=O)OC(O)C(=O)OCC(=O)O,-9.1,-9.4,>99
C=C(O)OC(O)C(=O)OC=C(O)O,CC(=O)OC(O)C(=O)OCC(=O)O,-50.0,-50.9,>99
CC(=O)OC(O)=C(O)OCC(=O)O,CC(=O)OC(O)C(=O)OCC(=O)O,-30.5,-31.1,>99
C=C(O)OC(O)=C(O)OC=C(O)O,CC(=O)OC(O)C(=O)OCC(=O)O,-79.2,-79.6,>99
Cc1n[nH]nc1CO,Cc1nn[nH]c1CO,4.1,4.3,<1
Cc1[nH]nnc1CO,Cc1nn[nH]c1CO,0.6,0.7,25
C=CCC(N=O)C(C)(C)C,C=CCC(=NO)C(C)(C)C,-17.5,-16.7,>99
CC(O)=CC(C)(C)CO,CC(=O)CC(C)(C)CO,-10.5,-10.6,>99
C=C(O)CC(C)(C)CO,CC(=O)CC(C)(C)CO,-11.3,-12.0,>99
C=Cc1ccc(OC(=C)O)nn1,C=Cc1ccc(OC(C)=O)nn1,-21.2,-22.2,>99
CP(C)CC(O)=CC(=O)C1C=CC(=N)C=C1,CP(C)CC(=O)C=C(O)c1ccc(N)cc1,-29.9,-29.5,>99
CP(C)CC(=O)CC(=O)C1C=CC(=N)C=C1,CP(C)CC(=O)C=C(O)c1ccc(N)cc1,-33.3,-32.2,>99
CP(C)CC(=O)C=C(O)C1=CCC(=N)C=C1,CP(C)CC(=O)C=C(O)c1ccc(N)cc1,-28.8,-28.1,>99
CP(C)CC(=O)CC(O)=C1C=CC(=N)C=C1,CP(C)CC(=O)C=C(O)c1ccc(N)cc1,-29.0,-28.3,>99
CC(C)(C)c1cccc(C(O)=C=[N+]([O-])O)c1,CC(C)(C)c1cccc(C(=O)C[N+](=O)[O-])c1,-44.8,-44.2,>99
CC(C)(C)c1cccc(C(=O)C=[N+]([O-])O)c1,CC(C)(C)c1cccc(C(=O)C[N+](=O)[O-])c1,-2.9,-3.8,>99
CC(C)(C)c1cccc(C(O)=C[N+](=O)[O-])c1,CC(C)(C)c1cccc(C(=O)C[N+](=O)[O-])c1,0.6,-0.3,63
O=C(O)COC(O)=NCBr,O=C(O)COC(=O)NCBr,-19.5,-19.5,>99
O=C(NCBr)OC=C(O)O,O=C(O)COC(=O)NCBr,-25.8,-26.4,>99
OC(O)=COC(O)=NCBr,O=C(O)COC(=O)NCBr,-42.6,-43.4,>99